## Computed effects of one substituent (gas phase, 298.15 K, machine-learned potential, ±0.02 eV)

### Bond dissociation enthalpy

{"substituent": "nitro", "molecule": "O=[N+]([O-])CCC(Cl)C1CC1", "product": "O=[N+]([O-])CC[CH]C1CC1 + [Cl]", "bond_dissociation_enthalpy_ev": 3.624}
{"substituent": "methyl", "molecule": "CCCC(Cl)C1CC1", "product": "CCC[CH]C1CC1 + [Cl]", "bond_dissociation_enthalpy_ev": 3.652}
{"substituent": "H", "molecule": "CCC(Cl)C1CC1", "product": "CC[CH]C1CC1 + [Cl]", "bond_dissociation_enthalpy_ev": 3.656}
{"substituent": "chloro", "molecule": "ClCCC(Cl)C1CC1", "product": "ClCC[CH]C1CC1 + [Cl]", "bond_dissociation_enthalpy_ev": 3.660}
{"substituent": "2-furyl", "molecule": "ClC(CCc1ccco1)C1CC1", "product": "[Cl] + [CH](CCc1ccco1)C1CC1", "bond_dissociation_enthalpy_ev": 3.681}
{"substituent": "4-chlorophenyl", "molecule": "Clc1ccc(CCC(Cl)C2CC2)cc1", "product": "Clc1ccc(CC[CH]C2CC2)cc1 + [Cl]", "bond_dissociation_enthalpy_ev": 3.691}

{"substituent": "tert-butyl", "molecule": "CC(C)(C)C(CN)CCc1ccccc1", "product": "CC(C)(C)C([CH]N)CCc1ccccc1 + [H]", "bond_dissociation_enthalpy_ev": 3.868}
{"substituent": "propargyl", "molecule": "C#CCC(CN)CCc1ccccc1", "product": "C#CCC([CH]N)CCc1ccccc1 + [H]", "bond_dissociation_enthalpy_ev": 3.948}
{"substituent": "H", "molecule": "NCCCCc1ccccc1", "product": "N[CH]CCCc1ccccc1 + [H]", "bond_dissociation_enthalpy_ev": 3.978}
{"substituent": "hydroxymethyl", "molecule": "NCC(CO)CCc1ccccc1", "product": "N[CH]C(CO)CCc1ccccc1 + [H]", "bond_dissociation_enthalpy_ev": 4.012}
{"substituent": "amino", "molecule": "NCC(N)CCc1ccccc1", "product": "N[CH]C(N)CCc1ccccc1 + [H]", "bond_dissociation_enthalpy_ev": 4.024}
{"substituent": "hydroxy", "molecule": "NCC(O)CCc1ccccc1", "product": "N[CH]C(O)CCc1ccccc1 + [H]", "bond_dissociation_enthalpy_ev": 4.082}

### Deprotonation enthalpy

{"substituent": "nitro", "molecule": "O=[N+]([O-])CSCCO", "product": "O=[N+]([O-])[CH-]SCCO", "deprotonation_enthalpy_ev": 14.593}
{"substituent": "formyl", "molecule": "O=CCSCCO", "product": "O=C[CH-]SCCO", "deprotonation_enthalpy_ev": 14.800}
{"substituent": "acetyl", "molecule": "CC(=O)CSCCO", "product": "CC(=O)[CH-]SCCO", "deprotonation_enthalpy_ev": 14.963}
{"substituent": "carboxy", "molecule": "O=C(O)CSCCO", "product": "O=C(O)[CH-]SCCO", "deprotonation_enthalpy_ev": 14.994}
{"substituent": "methylsulfonyl", "molecule": "CS(=O)(=O)CSCCO", "product": "CS(=O)(=O)[CH-]SCCO", "deprotonation_enthalpy_ev": 15.103}
{"substituent": "methoxycarbonyl", "molecule": "COC(=O)CSCCO", "product": "COC(=O)[CH-]SCCO", "deprotonation_enthalpy_ev": 15.143}
{"substituent": "cyano", "molecule": "N#CCSCCO", "product": "N#C[CH-]SCCO", "deprotonation_enthalpy_ev": 15.224}
{"substituent": "carbamoyl", "molecule": "NC(=O)CSCCO", "product": "NC(=O)[CH-]SCCO", "deprotonation_enthalpy_ev": 15.325}